Enthalpies of homolysis of OCCC1CCNN1 (calculated, isolated molecules, 298.15 K, machine-learned potential, ±1.9 kJ/mol)

| bond | radicals formed | enthalpy of homolysis (kJ/mol) |
| --- | --- | --- |
| C-O | [OH] + [CH2]CC1CCNN1 | 406.0 |
| C-C | [CH2]O + [CH2]C1CCNN1 | 375.5 |
| C-C | [CH2]CO + [CH]1CCNN1 | 361.9 |
| O-H | [O]CCC1CCNN1 + [H] | 450.6 |
| C-H | O[CH]CC1CCNN1 + [H] | 385.7 |
| C-H | OC[CH]C1CCNN1 + [H] | 417.5 |
| C-H | OCC[C]1CCNN1 + [H] | 396.0 |
| C-H | OCCC1[CH]CNN1 + [H] | 412.9 |
| C-H | OCCC1C[CH]NN1 + [H] | 389.5 |
| N-H | OCCC1CC[N]N1 + [H] | 328.9 |
| N-H | OCCC1CCN[N]1 + [H] | 320.2 |